Geometry and vibrations, calculated (gas phase, Å, at the energy minimum):

**CC(=O)[C@@]1(Br)C[C@]1(NC(=O)N[C@@H]1CCSCS1)C(C)C, C13H21BrN2O2S2**

41
C13H21BrN2O2S2
O 1.0050 -0.4834 0.0408
H 2.0965 1.3254 1.2873
H -0.6655 -2.3662 -3.3902
N 0.4086 1.7077 0.1881
H -0.3442 2.3588 0.0376
H 0.7627 1.1390 4.7612
C -2.4575 -1.3503 -1.7178
C -0.7449 -2.5151 1.6249
H -1.6621 -0.3238 -4.3959
C 1.6648 3.9258 3.2301
H -0.7190 -1.9954 2.5780
C 1.2265 -1.5115 -2.8833
H -2.8766 -1.9353 -2.5230
H -0.0352 0.4901 2.4315
H -1.3623 1.0130 -1.3507
C -1.4743 -1.6555 0.6358
C -1.0126 -0.9742 -1.8373
H 1.9657 0.3704 3.7238
C 0.3006 0.4414 -0.3284
O -2.0674 -0.6489 0.9711
H 1.7033 -1.8540 -3.8018
H -0.2115 0.5924 -3.9647
C 1.3562 1.2635 3.8574
Br -1.0558 -3.8747 -1.1741
H -3.1252 -0.6713 -1.2051
N -0.6448 0.3098 -1.3187
C -1.4629 -2.0354 -0.8228
C 0.4400 1.4473 2.6527
H 2.2313 4.8422 3.3807
C -0.5889 -0.3988 -4.2166
H 1.4594 -2.2103 -2.0831
C -0.2756 -1.3899 -3.1000
C 1.1785 1.8979 1.3981
S 1.5834 3.6760 1.4382
H -1.2598 -3.4682 1.7420
H 0.2633 -2.7171 1.2705
H -0.1112 -0.7144 -5.1433
H -0.3616 2.1548 2.8736
S 2.5449 2.6229 4.0995
H 0.6717 4.0618 3.6514
H 1.6567 -0.5463 -2.6176

Vibrational wavenumbers, cm⁻¹: 23, 31, 32, 49, 76, 84, 94, 119, 122, 131, 143, 172, 184, 196, 216, 233, 239, 246, 259, 265, 282, 300, 326, 342, 351, 365, 389, 400, 418, 436, 466, 508, 513, 541, 568, 618, 652, 657, 696, 702, 757, 775, 787, 806, 835, 839, 855, 885, 931, 936, 956, 975, 982, 986, 1028, 1040, 1052, 1068, 1084, 1088, 1096, 1106, 1139, 1157, 1166, 1178, 1195, 1214, 1223, 1240, 1242, 1291, 1311, 1327, 1337, 1348, 1350, 1393, 1399, 1403, 1408, 1424, 1448, 1463, 1466, 1480, 1486, 1487, 1494, 1498, 1508, 1508, 1517, 1549, 1736, 1751, 3032, 3042, 3044, 3055, 3059, 3066, 3071, 3091, 3107, 3108, 3113, 3114, 3119, 3135, 3135, 3136, 3136, 3163, 3238, 3609, 3627
Zero-point energy: 877 kJ/mol
Entropy at 298.15 K (vibrations below 60 cm^-1 counted as 60): 658.8 J/(mol K)
Rotational constants (GHz): 0.473, 0.117, 0.104

**CC(=O)[C@@]1(Br)C[C@]1(NC(=O)N[C@H]1CCSCS1)C(C)C, C13H21BrN2O2S2**

41
C13H21BrN2O2S2
H -1.4039 0.2289 -3.6733
Br -1.5296 2.8342 -2.9288
N 0.9320 -0.4813 1.2997
O -0.9064 0.6237 0.5202
H -0.7457 -0.2895 4.2440
C -0.3852 -2.2380 3.4100
C -2.2656 -0.6689 -1.9368
H 1.5559 -0.4842 -1.0622
H -1.3513 3.2181 0.0476
C 2.2758 -1.9652 3.8235
C 0.0117 0.4215 -2.1154
S 2.1729 -0.1690 3.6508
C 0.1334 0.0273 0.2975
S 0.8607 -2.7295 4.6239
H 0.1210 3.8972 0.7991
H -0.1415 -2.6940 2.4498
H -1.3168 -2.6782 3.7614
C -0.3673 3.6429 -0.1365
H 3.1447 -2.1521 4.4510
H -3.0280 -1.1980 -2.5087
H -0.4953 4.5403 -0.7412
C -0.4639 -1.6649 -3.3766
C -0.5409 -0.7332 3.2696
H 1.9145 -0.5484 1.0836
H 0.4642 1.0505 2.6557
H -1.9740 -1.2984 -1.0965
H -1.3863 -0.5231 2.6131
C 0.9415 1.2394 -2.9576
H 2.4434 -2.4294 2.8524
H 0.3712 -1.4616 -4.0483
H -0.1047 -2.2948 -2.5625
H 1.9693 1.3428 -2.6369
C -1.0679 -0.3753 -2.8297
O 1.6200 2.3866 -0.4975
C 0.6668 -0.0230 2.6640
C 0.4938 2.6554 -0.8648
H 0.7565 1.2467 -4.0214
C -0.0513 1.9546 -2.0845
H -1.2151 -2.2275 -3.9297
N 0.5879 -0.2271 -0.9743
H -2.6964 0.2447 -1.5337

Vibrational wavenumbers, cm⁻¹: 19, 27, 41, 52, 78, 86, 103, 124, 124, 140, 168, 175, 185, 191, 208, 235, 244, 256, 263, 274, 303, 315, 319, 342, 358, 371, 390, 405, 417, 433, 477, 509, 533, 550, 614, 626, 652, 676, 688, 698, 762, 777, 790, 801, 815, 836, 884, 902, 930, 933, 951, 953, 972, 979, 991, 1039, 1053, 1069, 1085, 1089, 1100, 1108, 1142, 1149, 1158, 1195, 1205, 1209, 1236, 1241, 1242, 1303, 1313, 1329, 1335, 1351, 1352, 1393, 1394, 1400, 1405, 1424, 1435, 1463, 1465, 1466, 1479, 1482, 1485, 1489, 1497, 1508, 1517, 1537, 1739, 1755, 3032, 3041, 3046, 3052, 3055, 3056, 3057, 3066, 3107, 3107, 3112, 3116, 3118, 3130, 3135, 3136, 3137, 3167, 3238, 3585, 3623
Zero-point energy: 877 kJ/mol
Entropy at 298.15 K (vibrations below 60 cm^-1 counted as 60): 653.0 J/(mol K)
Rotational constants (GHz): 0.494, 0.114, 0.106